Computed conformers of COc1cnc(Cc2ccccc2)cn1 (isolated molecules, atoms numbered as in the SMILES, hydrogens last, machine-learned potential, ±0.004 eV)

conformer  shape                                                   energy above the lowest (eV)
1          C1-O2-C3-C4 -180°; N5-C6-C7-C8 -81°; C6-C7-C8-C9 -110°  0.000
2          C1-O2-C3-C4 -179°; N5-C6-C7-C8 84°; C6-C7-C8-C9 -70°    0.000
3          C1-O2-C3-C4 -180°; N5-C6-C7-C8 -73°; C6-C7-C8-C9 83°    0.002
4          C1-O2-C3-C4 180°; N5-C6-C7-C8 117°; C6-C7-C8-C9 -66°    0.020